# Bond strengths of c1ccc(Cc2nc(-c3ccccc3)cs2)cc1 (calculated, gas phase, 298.15 K, from a machine-learned potential, ±0.7 kcal/mol)

| bond | radicals formed | bond dissociation enthalpy (kcal/mol) |
| --- | --- | --- |
| C-C | [c]1csc(Cc2ccccc2)n1 + [c]1ccccc1 (phenyl radical) | 121.1 |
| C-H | [c]1sc(Cc2ccccc2)nc1-c1ccccc1 + [H] (hydrogen atom) | 117.6 |
| C-H | [c]1ccc(-c2csc(Cc3ccccc3)n2)cc1 + [H] (hydrogen atom) | 112.9 |
| C-H | [c]1ccc(Cc2nc(-c3ccccc3)cs2)cc1 + [H] (hydrogen atom) | 112.9 |
| C-H | [c]1ccccc1Cc1nc(-c2ccccc2)cs1 + [H] (hydrogen atom) | 112.7 |
| C-H | [c]1cccc(Cc2nc(-c3ccccc3)cs2)c1 + [H] (hydrogen atom) | 112.6 |
| C-H | [c]1cccc(-c2csc(Cc3ccccc3)n2)c1 + [H] (hydrogen atom) | 112.5 |
| C-H | [c]1ccccc1-c1csc(Cc2ccccc2)n1 + [H] (hydrogen atom) | 112.0 |
| C-C | [CH2]c1ccccc1 (benzyl radical) + [c]1nc(-c2ccccc2)cs1 | 91.9 |
| C-C | [c]1ccccc1 (phenyl radical) + [CH2]c1nc(-c2ccccc2)cs1 | 89.8 |
| C-H | [CH](c1ccccc1)c1nc(-c2ccccc2)cs1 + [H] (hydrogen atom) | 79.4 |